**Calculated conformers of CC(C)(C)/C=C/C(=O)Cc1ccco1 (gas phase, atoms numbered as in the SMILES, hydrogens last, ±0.004 eV)**

{"conformer": "1", "shape": "C1-C2-C5-C6 -1°; C5-C6-C7-O8 -177°; C6-C7-C9-C10 72°; C7-C9-C10-C11 66°", "delta_e_ev": 0.000}
{"conformer": "2", "shape": "C1-C2-C5-C6 122°; C5-C6-C7-O8 -176°; C6-C7-C9-C10 70°; C7-C9-C10-C11 65°", "delta_e_ev": 0.000}
{"conformer": "3", "shape": "C1-C2-C5-C6 -121°; C5-C6-C7-O8 2°; C6-C7-C9-C10 41°; C7-C9-C10-C11 -120°", "delta_e_ev": 0.010}
{"conformer": "4", "shape": "C1-C2-C5-C6 -119°; C5-C6-C7-O8 4°; C6-C7-C9-C10 55°; C7-C9-C10-C11 83°", "delta_e_ev": 0.010}
{"conformer": "5", "shape": "C1-C2-C5-C6 2°; C5-C6-C7-O8 2°; C6-C7-C9-C10 59°; C7-C9-C10-C11 87°", "delta_e_ev": 0.011}